Effects of one substituent (calculated, isolated molecules, 298.15 K, ±1.9 kJ/mol)

Bond dissociation enthalpy

substituent: molecule; product; bond dissociation enthalpy (kJ/mol)
methoxy: COc1cc(F)[nH]n1; COC1=N[N]C(F)=C1 + [H]; 393.9
chloro: Fc1cc(Cl)n[nH]1; FC1=CC(Cl)=N[N]1 + [H]; 417.4
H: Fc1ccn[nH]1; FC1=CC=N[N]1 + [H]; 426.1
mercapto: Fc1cc(S)n[nH]1; FC1=CC(S)=N[N]1 + [H]; 393.4
acetoxy: CC(=O)Oc1cc(F)[nH]n1; CC(=O)OC1=N[N]C(F)=C1 + [H]; 407.2
amino: Nc1cc(F)[nH]n1; NC1=N[N]C(F)=C1 + [H]; 371.6
ethynyl: C#Cc1cc(F)[nH]n1; C#CC1=N[N]C(F)=C1 + [H]; 412.8
methylthio: CSc1cc(F)[nH]n1; CSC1=N[N]C(F)=C1 + [H]; 388.1

trifluoromethyl: O=C(CC(F)(F)F)NCS; O=C([CH]C(F)(F)F)NCS + [H]; 418.3
ethynyl: C#CCC(=O)NCS; C#C[CH]C(=O)NCS + [H]; 362.3
tert-butyl: CC(C)(C)CC(=O)NCS; CC(C)(C)[CH]C(=O)NCS + [H]; 398.3
acetamido: CC(=O)NCC(=O)NCS; CC(=O)N[CH]C(=O)NCS + [H]; 357.7
hydroxy: O=C(CO)NCS; O=C([CH]O)NCS + [H]; 353.2
methoxycarbonyl: COC(=O)CC(=O)NCS; COC(=O)[CH]C(=O)NCS + [H]; 388.2
benzyl: O=C(CCc1ccccc1)NCS; O=C([CH]Cc1ccccc1)NCS + [H]; 396.5
carboxy: O=C(O)CC(=O)NCS; O=C(O)[CH]C(=O)NCS + [H]; 388.7

Proton affinity

substituent: molecule; product; proton affinity (kJ/mol)
formyl: O=CC1CCCCN1; O=CC1CCCC[NH2+]1; 944.7
cyclopropyl: C1CCC(C2CC2)NC1; C1CCC(C2CC2)[NH2+]C1; 970.0
methoxy: COC1CCCCN1; COC1CCCC[NH2+]1; 952.7
vinyl: C=CC1CCCCN1; C=CC1CCCC[NH2+]1; 959.1
methylthio: CSC1CCCCN1; CSC1CCCC[NH2+]1; 951.0
acetyl: CC(=O)C1CCCCN1; CC(=O)C1CCCC[NH2+]1; 958.5
hydroxy: OC1CCCCN1; OC1CCCC[NH2+]1; 941.0
chloro: ClC1CCCCN1; ClC1CCCC[NH2+]1; 903.9